Conformers of C#CC[C@@H]1CC[C@H]([S@](C)=O)C1=O, computed (gas phase, atoms numbered as in the SMILES, hydrogens last, machine-learned potential, ±0.1 kcal/mol):

conformer: shape, ΔE (kcal/mol)
1: C2-C3-C4-C5 -64°; C6-C7-S8-C9 166°, 0.00
2: C2-C3-C4-C5 -64°; C6-C7-S8-C9 64°, 1.06
3: C2-C3-C4-C5 -65°; C6-C7-S8-C9 75°, 1.42
4: C2-C3-C4-C5 56°; C6-C7-S8-C9 167°, 2.08
5: C2-C3-C4-C5 -164°; C6-C7-S8-C9 166°, 2.20